Computed isomers (gas phase, 298.15 K):

**C14H20F5NO2 (±0.3 kcal/mol)**

isomer	enthalpy above the lowest of these (kcal/mol)
CN1CC[C@@H](C(=O)O)[C@H]2CCC[C@@](C(F)F)(C(F)(F)F)C[C@@H]21	1.6
CN1CC[C@@H](C(=O)O)[C@@H]2CCC[C@](C(F)F)(C(F)(F)F)C[C@@H]21	1.3
CN1CC[C@@H](C(=O)O)[C@@H]2CCC[C@@](C(F)F)(C(F)(F)F)C[C@@H]21	1.1
CN1CC[C@@H](C(=O)O)[C@@H]2CCC[C@](C(F)F)(C(F)(F)F)C[C@H]21	0.0

**C10H9NO (±0.2 kcal/mol)**

isomer	enthalpy above the lowest of these (kcal/mol)
N#C/C=C\COc1ccccc1	0.6
N#C/C=C/COc1ccccc1	0.0

**C11H18F2N4 (±0.3 kcal/mol)**

isomer	enthalpy above the lowest of these (kcal/mol)
C#C[C@@H]1CN[C@]2(N)CN[C@H](N)C[C@@]2(C(F)F)C1	5.1
C#C[C@@H]1CN[C@@]2(N)CN[C@H](N)C[C@@]2(C(F)F)C1	1.4
C#C[C@@H]1CN[C@]2(N)CN[C@@H](N)C[C@@]2(C(F)F)C1	0.6
C#C[C@@H]1CN[C@@]2(N)CN[C@@H](N)C[C@]2(C(F)F)C1	0.0

**C5H6N2O4S (±0.5 kcal/mol)**

isomer	enthalpy above the lowest of these (kcal/mol)
CS(=O)(=O)c1cc(C(N)=O)on1	40.5
O=C(OCCO)c1nnsc1O	25.8
CC(=O)c1ocnc1S(N)(=O)=O	24.7
CS(=O)(=O)c1cc(C(=O)O)n[nH]1	15.6
CS(=O)(=O)c1nc(C(=O)O)c[nH]1	2.1
CS(=O)(=O)c1c[nH]c(C(=O)O)n1	0.0

**C8H12N4 (±0.2 kcal/mol)**

isomer	enthalpy above the lowest of these (kcal/mol)
C(=N/c1cnn[nH]1)/C1CCCC1	2.0
C(=N\c1cnn[nH]1)/C1CCCC1	0.0

**C14H26N4O2S (±0.3 kcal/mol)**

isomer	enthalpy above the lowest of these (kcal/mol)
CCO[C@@]1(NC(=O)[C@@H]2N[C@@H]2CN)C[C@H](N)S[C@H]2CCC[C@H]21	4.1
CCO[C@@]1(NC(=O)[C@@H]2N[C@@H]2CN)C[C@@H](N)S[C@H]2CCC[C@@H]21	3.1
CCO[C@@]1(NC(=O)[C@@H]2N[C@@H]2CN)C[C@H](N)S[C@H]2CCC[C@@H]21	2.8
CCO[C@@]1(NC(=O)[C@@H]2N[C@H]2CN)C[C@@H](N)S[C@@H]2CCC[C@H]21	0.0

**C8H13NO2 (±0.5 kcal/mol)**

isomer	enthalpy above the lowest of these (kcal/mol)
C#CCC[C@@H](C)OC(=O)CN	38.3
C=C(C)/C(O)=C/C(=O)CCN	16.3
CC(=O)N[C@@H]1C=CCC[C@H]1O	0.0

**C13H17BN2O3S (±0.3 kcal/mol)**

isomer	enthalpy above the lowest of these (kcal/mol)
CCOCC[C@@H]1S[C@H]1/C(C#Cn1cccn1)=C\B(O)O	3.5
CCOCC[C@@H]1S[C@@H]1/C(C#Cn1cccn1)=C\B(O)O	3.4
CCOCC[C@@H]1S[C@@H]1/C(C#Cn1cccn1)=C/B(O)O	1.6
CCOCC[C@@H]1S[C@H]1/C(C#Cn1cccn1)=C/B(O)O	0.0